Computed positions (Å), relaxed molecules. Atoms in the order of the SMILES, hydrogens last

C=C/C=C/C=C/C=O

16
C=C/C=C/C=C/C=O
C 2.373 0.347 2.775
C 1.579 0.826 1.808
C 0.786 -0.018 0.942
C -0.010 0.454 -0.039
C -0.791 -0.402 -0.897
C -1.588 0.036 -1.889
C -2.343 -0.911 -2.708
O -3.081 -0.591 -3.614
H 2.454 -0.717 2.953
H 2.956 1.004 3.404
H 1.513 1.896 1.647
H 0.849 -1.089 1.101
H -0.077 1.524 -0.204
H -0.722 -1.472 -0.721
H -1.699 1.089 -2.116
H -2.199 -1.975 -2.445

Bonds of each atom but hydrogen, with their lengths:
C1: C2 1.340, H9 1.082, H10 1.080
C2: C1 1.340, C3 1.446, H11 1.084
C3: C2 1.446, C4 1.349, H12 1.085
C4: C3 1.349, C5 1.442, H13 1.085
C5: C4 1.442, C6 1.346, H14 1.087
C6: C5 1.346, C7 1.462, H15 1.083
C7: C6 1.462, O8 1.212, H16 1.105
O8: C7 1.212

FC(F)(F)CBc1cccs1

17
FC(F)(F)CBc1cccs1
F 3.062 1.033 -1.616
C 1.993 1.841 -1.560
F 1.940 2.495 -2.731
F 2.245 2.760 -0.617
C 0.735 1.082 -1.275
B 0.733 0.297 0.092
C -0.464 -0.525 0.539
C -0.573 -1.253 1.714
C -1.803 -1.927 1.859
C -2.634 -1.707 0.787
S -1.918 -0.695 -0.375
H 0.567 0.394 -2.107
H -0.092 1.795 -1.301
H 1.677 0.332 0.817
H 0.229 -1.286 2.437
H -2.071 -2.541 2.704
H -3.626 -2.097 0.635

Bonds of each atom but hydrogen, with their lengths:
F1: C2 1.341
C2: F1 1.341, F3 1.342, F4 1.341, C5 1.497
F3: C2 1.342
F4: C2 1.341
C5: C2 1.497, B6 1.576, H12 1.093, H13 1.092
B6: C5 1.576, C7 1.519, H14 1.191
C7: B6 1.519, C8 1.387, S11 1.726
C8: C7 1.387, C9 1.410, H15 1.080
C9: C8 1.410, C10 1.374, H16 1.078
C10: C9 1.374, S11 1.699, H17 1.077
S11: C7 1.726, C10 1.699